## Reaction thermochemistry (calculated, gas phase, 298.15 K, ±0.9 kcal/mol)

reaction,type,ΔH (kcal/mol),ΔG (kcal/mol)
FC(F)(F)OC=CC1CC1c1ccncc1 + Cl → FC(F)(F)OCC(Cl)C1CC1c1ccncc1,addition of hydrogen chloride to the C=C bond,-14.3,-3.2
FC(F)(F)OC=CC1CC1c1ccncc1 + ClCl → FC(F)(F)OC=CC1CC1c1ccnc(Cl)c1 + Cl,chlorination of the aromatic ring,-30.4,-29.2
C#CCC=CC(C=O)CCl + Br → C#CCCC(Br)C(C=O)CCl,addition of hydrogen bromide to the C=C bond,-16.1,-4.4
C#CCC=CC(C=O)CCl + ClCl → C#CCC=CC(C=O)C(Cl)Cl + Cl,chlorination of a saturated carbon,-25.7,-24.9
O=C(O)c1cccc(C(=O)NCC2CC2)c1 + CO → COC(=O)c1cccc(C(=O)NCC2CC2)c1 + O,esterification with methanol,-5.0,-3.8
O=C(O)c1cccc(C(=O)NCC2CC2)c1 + ClCl → O=C(NCC1CC1)c1ccc(Cl)c(C(=O)O)c1 + Cl,chlorination of the aromatic ring,-23.6,-23.0